# Isomers, computed (isolated molecules, 298.15 K, machine-learned potential, ±0.9 kJ/mol)

## C9H17NO2

isomer: ΔH relative to the lowest isomer listed (kJ/mol)
- CN(C)[C@H]1CCC[C@H](C(=O)O)C1: 0.0
- CN(C)[C@H]1CCC[C@@H](C(=O)O)C1: 1.0

## C11H14N2O2S2

- CS(=O)(=O)c1sccc1/N=C/[C@]12CC[C@H]1CN2: 0.0
- CS(=O)(=O)c1sccc1/N=C\[C@]12CC[C@H]1CN2: 13.7

## C5H8O5S

- CS(=O)(=O)/C(O)=C/C(=O)CO: 0.0
- CS(=O)(=O)/C(O)=C\C(=O)CO: 27.4